Tautomeric equilibria (computed, gas phase, 298.15 K, ±1.9 to 4 kJ/mol):

{"tautomer_a": "O=C(NCF)c1cccc(Cc2ccccc2)c1", "tautomer_b": "OC(=NCF)c1cccc(Cc2ccccc2)c1", "delta_h_a_to_b_kj_per_mol": 50, "delta_g_a_to_b_kj_per_mol": 51}
{"tautomer_a": "C#CC(NC(=O)c1ccccc1)C1CC1", "tautomer_b": "C#CC(N=C(O)c1ccccc1)C1CC1", "delta_h_a_to_b_kj_per_mol": 51, "delta_g_a_to_b_kj_per_mol": 53}
{"tautomer_a": "C=CCOC1(C#N)CCCc2cnc(OCC(=O)OC)nc21", "tautomer_b": "C=CCOC1(C#N)CCCc2cnc(OC=C(O)OC)nc21", "delta_h_a_to_b_kj_per_mol": 113, "delta_g_a_to_b_kj_per_mol": 114}
{"tautomer_a": "CNC(=O)C(N)C1CCC1", "tautomer_b": "CNC(O)C(N)=C1CCC1", "delta_h_a_to_b_kj_per_mol": 109, "delta_g_a_to_b_kj_per_mol": 110}
{"tautomer_a": "CNC(=O)C(N)C1CCC1", "tautomer_b": "CNC(O)C(=N)C1CCC1", "delta_h_a_to_b_kj_per_mol": 85, "delta_g_a_to_b_kj_per_mol": 89}
{"tautomer_a": "CNC(=O)C(N)C1CCC1", "tautomer_b": "CN=C(O)C(N)C1CCC1", "delta_h_a_to_b_kj_per_mol": 54, "delta_g_a_to_b_kj_per_mol": 56}
{"tautomer_a": "CNC(=O)C(N)C1CCC1", "tautomer_b": "CNC(O)=C(N)C1CCC1", "delta_h_a_to_b_kj_per_mol": 110, "delta_g_a_to_b_kj_per_mol": 112}